## Calculated reaction energies (gas phase, 298.15 K, from a machine-learned potential, ±0.04 eV)

reaction	type	ΔH (eV)
O=C1NC(=O)C(CCl)N1 -> C=C1NC(=O)NC1=O + Cl	loss of hydrogen chloride	0.408
O=C1NC(=O)C(CCl)N1 + O -> O=C1NC(=O)C(CO)N1 + Cl	exchange of chlorine for hydroxyl	0.180
O=C1NC(=O)C(CCl)N1 + C -> CC1NC(=O)NC1=O + CCl	exchange of groups with methane	0.132
O=C1NC(=O)C(CCl)N1 + ClCl -> O=C1NC(=O)C(C(Cl)Cl)N1 + Cl	chlorination of a saturated carbon	-1.123
O=C1NC(=O)C(CF)N1 + ClCl -> O=C1NC(=O)C(Cl)(CF)N1 + Cl	chlorination of a saturated carbon	-1.207
O=C1NC(=O)C(CF)N1 + C -> CC1NC(=O)NC1=O + CF	exchange of groups with methane	0.175
O=C1NC(=O)C(CF)N1 + ClCl -> O=C1NC(=O)C(C(F)Cl)N1 + Cl	chlorination of a saturated carbon	-1.281
O=C1NC(=O)C(Cc2ccccc2)N1 + ClCl -> O=C1NC(=O)C(Cl)(Cc2ccccc2)N1 + Cl	chlorination of a saturated carbon	-1.263
O=C1NC(=O)C(Cc2ccccc2)N1 + O[N+](=O)[O-] -> O=C1NC(=O)C(Cc2cccc([N+](=O)[O-])c2)N1 + O	nitration of the aromatic ring with nitric acid	-1.302
O=C1NC(=O)C(Cc2ccccc2)N1 + ClCl -> O=C1NC(=O)C(Cc2cccc(Cl)c2)N1 + Cl	chlorination of the aromatic ring	-1.261
O=C1NC(=O)C(Cc2ccccc2)N1 + O[N+](=O)[O-] -> O=C1NC(=O)C(Cc2ccc([N+](=O)[O-])cc2)N1 + O	nitration of the aromatic ring with nitric acid	-1.297
O=C1NC(=O)C(Cl)N1 + O -> O=C1NC(=O)C(O)N1 + Cl	exchange of chlorine for hydroxyl	0.028
O=C1NC(=O)C(Cl)N1 + ClCl -> O=C1NC(=O)C(Cl)(Cl)N1 + Cl	chlorination of a saturated carbon	-1.055
O=C1NC(=O)C(F)N1 + ClCl -> O=C1NC(=O)C(F)(Cl)N1 + Cl	chlorination of a saturated carbon	-1.199
O=C1NC(=O)C(OC(F)(F)F)N1 + ClCl -> O=C1NC(=O)C(Cl)(OC(F)(F)F)N1 + Cl	chlorination of a saturated carbon	-1.043
O=C1NC(=O)C(c2ccc(C(F)(F)F)cc2)N1 + O[N+](=O)[O-] -> O=C1NC(=O)C(c2ccc(C(F)(F)F)cc2[N+](=O)[O-])N1 + O	nitration of the aromatic ring with nitric acid	-1.097
O=C1NC(=O)C(c2ccc(C(F)(F)F)cc2)N1 + ClCl -> O=C1NC(=O)C(c2ccc(C(F)(F)F)cc2Cl)N1 + Cl	chlorination of the aromatic ring	-1.188
O=C1NC(=O)C(c2ccc(C(F)(F)F)cc2)N1 + O[N+](=O)[O-] -> O=C1NC(=O)C(c2ccc(C(F)(F)F)c([N+](=O)[O-])c2)N1 + O	nitration of the aromatic ring with nitric acid	-0.927
O=C1NC(=O)C(c2ccc(C(F)(F)F)cc2)N1 + ClCl -> O=C1NC(=O)C(c2ccc(C(F)(F)F)c(Cl)c2)N1 + Cl	chlorination of the aromatic ring	-1.120
O=C1NC(=O)C(c2ccc(Cl)cc2)N1 + ClCl -> O=C1NC(=O)C(c2ccc(Cl)c(Cl)c2)N1 + Cl	chlorination of the aromatic ring	-1.169
O=C1NC(=O)C(c2ccc(Cl)cc2)N1 + O[N+](=O)[O-] -> O=C1NC(=O)C(c2ccc(Cl)c([N+](=O)[O-])c2)N1 + O	nitration of the aromatic ring with nitric acid	-0.982
O=C1NC(=O)C(c2ccc(Cl)cc2)N1 + ClCl -> O=C1NC(=O)C(Cl)(c2ccc(Cl)cc2)N1 + Cl	chlorination of a saturated carbon	-1.210
O=C1NC(=O)C(c2ccc(Cl)cc2)N1 + O[N+](=O)[O-] -> O=C1NC(=O)C(c2ccc(Cl)cc2[N+](=O)[O-])N1 + O	nitration of the aromatic ring with nitric acid	-1.124
O=C1NC(=O)C(c2ccc([N+](=O)[O-])cc2)N1 + 3 [H][H] -> Nc1ccc(C2NC(=O)NC2=O)cc1 + 2 O	reduction of the nitro group with hydrogen	-4.804
O=C1NC(=O)C(c2ccc([N+](=O)[O-])cc2)N1 + O[N+](=O)[O-] -> O=C1NC(=O)C(c2ccc([N+](=O)[O-])cc2[N+](=O)[O-])N1 + O	nitration of the aromatic ring with nitric acid	-1.045
O=C1NC(=O)C(c2ccc([N+](=O)[O-])cc2)N1 + ClCl -> O=C1NC(=O)C(c2ccc([N+](=O)[O-])cc2Cl)N1 + Cl	chlorination of the aromatic ring	-1.168
O=C1NC(=O)C(c2ccc([N+](=O)[O-])cc2)N1 + ClCl -> O=C1NC(=O)C(Cl)(c2ccc([N+](=O)[O-])cc2)N1 + Cl	chlorination of a saturated carbon	-1.188
O=C1NC(=O)C(c2ccco2)N1 + O[N+](=O)[O-] -> O=C1NC(=O)C(c2ccc([N+](=O)[O-])o2)N1 + O	nitration of the aromatic ring with nitric acid	-1.053
O=C1NC(=O)C(c2ccco2)N1 + ClCl -> O=C1NC(=O)C(c2occc2Cl)N1 + Cl	chlorination of the aromatic ring	-1.126
O=C1NC(=O)C(c2ccco2)N1 + O[N+](=O)[O-] -> O=C1NC(=O)C(c2cc([N+](=O)[O-])co2)N1 + O	nitration of the aromatic ring with nitric acid	-1.115
O=C1NC(=O)C(c2ccco2)N1 + ClCl -> O=C1NC(=O)C(c2ccc(Cl)o2)N1 + Cl	chlorination of the aromatic ring	-1.127
O=C1NC(=O)C(c2cccs2)N1 + O[N+](=O)[O-] -> O=C1NC(=O)C(c2cc([N+](=O)[O-])cs2)N1 + O	nitration of the aromatic ring with nitric acid	-1.213
O=C1NC(=O)C(c2cccs2)N1 + ClCl -> O=C1NC(=O)C(c2ccc(Cl)s2)N1 + Cl	chlorination of the aromatic ring	-1.081
O=C1NC(=O)C(c2cccs2)N1 + ClCl -> O=C1NC(=O)C(Cl)(c2cccs2)N1 + Cl	chlorination of a saturated carbon	-1.214
O=C1NC(=O)C(c2cccs2)N1 + O[N+](=O)[O-] -> O=C1NC(=O)C(c2sccc2[N+](=O)[O-])N1 + O	nitration of the aromatic ring with nitric acid	-1.194
O=CC1NC(=O)NC1=O + CN -> CN=CC1NC(=O)NC1=O + O	imine formation with methylamine	-0.323
O=CC1NC(=O)NC1=O + ClCl -> O=CC1(Cl)NC(=O)NC1=O + Cl	chlorination of a saturated carbon	-1.147
O=CC1NC(=O)NC1=O + O -> O=C1NC(=O)C(C(O)O)N1	hydration of the carbonyl group	-0.470
O=CC1NC(=O)NC1=O + C#N -> N#CC(O)C1NC(=O)NC1=O	addition of hydrogen cyanide to the carbonyl group	-0.641